**Bond dissociation enthalpies of CNC(=O)Cc1ccco1 (computed, isolated molecules, 298.15 K, ±2 kJ/mol)**

{"bond": "C-H", "radicals_formed": "CNC(=O)Cc1[c]cco1 + [H] (hydrogen atom)", "bond_dissociation_enthalpy_kj_per_mol": 503}
{"bond": "C-H", "radicals_formed": "CNC(=O)Cc1cc[c]o1 + [H] (hydrogen atom)", "bond_dissociation_enthalpy_kj_per_mol": 502}
{"bond": "C-H", "radicals_formed": "CNC(=O)Cc1c[c]co1 + [H] (hydrogen atom)", "bond_dissociation_enthalpy_kj_per_mol": 502}
{"bond": "C-C", "radicals_formed": "[CH2]C(=O)NC + [c]1ccco1", "bond_dissociation_enthalpy_kj_per_mol": 456}
{"bond": "N-H", "radicals_formed": "C[N]C(=O)Cc1ccco1 + [H] (hydrogen atom)", "bond_dissociation_enthalpy_kj_per_mol": 455}
{"bond": "C-N", "radicals_formed": "C[NH] + O=[C]Cc1ccco1", "bond_dissociation_enthalpy_kj_per_mol": 413}
{"bond": "C-N", "radicals_formed": "[CH3] (methyl radical) + [NH]C(=O)Cc1ccco1", "bond_dissociation_enthalpy_kj_per_mol": 404}
{"bond": "C-H", "radicals_formed": "[CH2]NC(=O)Cc1ccco1 + [H] (hydrogen atom)", "bond_dissociation_enthalpy_kj_per_mol": 392}
{"bond": "C-H", "radicals_formed": "CNC(=O)[CH]c1ccco1 + [H] (hydrogen atom)", "bond_dissociation_enthalpy_kj_per_mol": 340}
{"bond": "C-C", "radicals_formed": "CN[C]=O + [CH2]c1ccco1", "bond_dissociation_enthalpy_kj_per_mol": 305}